# Enthalpies of isomers of C18H27F3NOP (computed, isolated molecules, 298.15 K, ±0.3 kcal/mol)

isomer: ΔH relative to the lowest isomer listed (kcal/mol)
Cc1ccc(N(C)P(C)C)cc1O[C@H]1CCCCC[C@@H]1C(F)(F)F: 0.0
Cc1ccc(N(C)P(C)C)cc1O[C@H]1CCCCC[C@H]1C(F)(F)F: 0.7